# Bonds broken and formed (calculated, gas phase, 298.15 K, bond dissociation enthalpies in kcal/mol, ±0.5 kcal/mol)

CP(C)C(CN)CBr + C → CC(CN)CBr + CPC
Broken: C-P in CP(C)C(CN)CBr 68.0, C-H in C 104.7
Formed: C-C in CC(CN)CBr 86.6, P-H in CPC 80.1
ΔH = 172.7 - 166.7 = 6.0 kcal/mol

Clc1nnoc1Cl + O → Oc1nnoc1Cl + Cl
Broken: C-Cl in Clc1nnoc1Cl 101.4, O-H in O 118.6
Formed: C-O in Oc1nnoc1Cl 118.2, Cl-H in Cl 103.0
ΔH = 220.0 - 221.2 = -1.2 kcal/mol

C=CCC(C)=O + OO → C=CC(O)C(C)=O + O
Broken: C-H in C=CCC(C)=O 80.4, O-O in OO 50.1
Formed: C-O in C=CC(O)C(C)=O 77.7, H-O in O 118.6
ΔH = 130.5 - 196.3 = -65.8 kcal/mol